Isomers, calculated (gas phase, 298.15 K)

**C10H9Cl2NO (±3 kJ/mol)**

isomer: enthalpy above the lowest of these (kJ/mol)
- N#C[C@@](O)(CCCl)c1ccc(Cl)cc1: 18
- O=C(CCCl)/N=C/c1ccc(Cl)cc1: 0

**C5H10O2Si (±0.8 kJ/mol)**

- COC(=O)/C=C/C[SiH3]: 0
- COC(=O)/C=C\C[SiH3]: 1

**C11H16Cl2Si (±3 kJ/mol)**

- C[Si](C)(C)[C@@H](Cl)Cc1ccc(Cl)cc1: 1
- C[Si](C)(C)[C@@H](Cl)Cc1cccc(Cl)c1: 0